Enthalpies of homolysis of CP(CC(CC=O)B(O)O)c1nnsn1, calculated (isolated molecules, 298.15 K, ±3 kJ/mol)

bond	radicals formed	enthalpy of homolysis (kJ/mol)
C-P	methyl radical, [CH3] + O=CCC(C[P]c1nnsn1)B(O)O	303.9
C-P	C[P]c1nnsn1 + [CH2]C(CC=O)B(O)O	295.5
C-C	[CH2]P(C)c1nnsn1 + O=CC[CH]B(O)O	336.2
C-C	CP(C[CH]B(O)O)c1nnsn1 + [CH2]C=O	312.1
C-C	[CH2]C(CP(C)c1nnsn1)B(O)O + formyl radical, [CH]=O	352.1
C-B	CP(C[CH]CC=O)c1nnsn1 + O[B]O	425.0
B-O	CP(CC([B]O)CC=O)c1nnsn1 + hydroxyl radical, [OH]	626.1
C-P	C[P]CC(CC=O)B(O)O + [c]1nnsn1	389.6
C-H	[CH2]P(CC(CC=O)B(O)O)c1nnsn1 + hydrogen atom, [H]	411.7
C-H	CP([CH]C(CC=O)B(O)O)c1nnsn1 + hydrogen atom, [H]	389.8
C-H	CP(C[C](CC=O)B(O)O)c1nnsn1 + hydrogen atom, [H]	377.2
C-H	CP(CC([CH]C=O)B(O)O)c1nnsn1 + hydrogen atom, [H]	370.3
C-H	CP(CC(C[C]=O)B(O)O)c1nnsn1 + hydrogen atom, [H]	375.1
O-H	CP(CC(CC=O)B([O])O)c1nnsn1 + hydrogen atom, [H]	481.6